## Calculated electron affinities of radicals (isolated molecules, 298.15 K, machine-learned potential, ±2 kJ/mol)

{"radical": "CS[CH]S(=O)(=O)NCc1ccccc1", "anion": "CS[CH-]S(=O)(=O)NCc1ccccc1", "electron_affinity_kj_per_mol": 220.4}
{"radical": "CSCS(=O)(=O)[N]Cc1ccccc1", "anion": "CSCS(=O)(=O)[N-]Cc1ccccc1", "electron_affinity_kj_per_mol": 317.7}
{"radical": "N#C[CH]NS(=O)(=O)CC#N", "anion": "N#C[CH-]NS(=O)(=O)CC#N", "electron_affinity_kj_per_mol": 246.7}
{"radical": "N#CC[N]S(=O)(=O)CC#N", "anion": "N#CC[N-]S(=O)(=O)CC#N", "electron_affinity_kj_per_mol": 409.6}
{"radical": "N#C[CH]S(=O)(=O)NCC#N", "anion": "N#C[CH-]S(=O)(=O)NCC#N", "electron_affinity_kj_per_mol": 344.3}